Bond strengths (calculated, gas phase, 298.15 K, ±0.6 kcal/mol)

**CN(C)C(CC(=O)O)C(=O)NCS**

bond: radicals formed, bond dissociation enthalpy (kcal/mol)
C-N: [CH3] + C[N]C(CC(=O)O)C(=O)NCS, 78.2
C-N: C[N]C + O=C(O)C[CH]C(=O)NCS, 74.2
C-C: CN(C)[CH]C(=O)NCS + [CH2]C(=O)O, 74.5
C-C: [CH2]C(C(=O)NCS)N(C)C + O=[C]O, 92.7
C-O: CN(C)C(C[C]=O)C(=O)NCS + [OH], 108.7
C-C: CN(C)[CH]CC(=O)O + O=[C]NCS, 81.6
C-N: CN(C)C([C]=O)CC(=O)O + [NH]CS, 98.3
C-N: CN(C)C(CC(=O)O)C([NH])=O + [CH2]S, 93.0
C-S: [CH2]NC(=O)C(CC(=O)O)N(C)C + [SH], 66.9
C-H: [CH2]N(C)C(CC(=O)O)C(=O)NCS + [H], 93.6
C-H: CN(C)[C](CC(=O)O)C(=O)NCS + [H], 83.6
C-H: CN(C)C([CH]C(=O)O)C(=O)NCS + [H], 95.9
O-H: CN(C)C(CC([O])=O)C(=O)NCS + [H], 110.5
N-H: CN(C)C(CC(=O)O)C(=O)[N]CS + [H], 108.9
C-H: CN(C)C(CC(=O)O)C(=O)N[CH]S + [H], 91.3
S-H: CN(C)C(CC(=O)O)C(=O)NC[S] + [H], 86.5

**CC(C)(C)C1CCCC(C#N)O1**

C-C: [CH3] + C[C](C)C1CCCC(C#N)O1, 87.6
C-C: C[C](C)C + N#CC1CCC[CH]O1, 86.4
C-C: CC(C)(C)C1CCC[CH]O1 + [C]#N, 115.4
C-H: [CH2]C(C)(C)C1CCCC(C#N)O1 + [H], 101.9
C-H: CC(C)(C)[C]1CCCC(C#N)O1 + [H], 96.2
C-H: CC(C)(C)C1[CH]CCC(C#N)O1 + [H], 100.2
C-H: CC(C)(C)C1C[CH]CC(C#N)O1 + [H], 99.5
C-H: CC(C)(C)C1CC[CH]C(C#N)O1 + [H], 101.2
C-H: CC(C)(C)C1CCC[C](C#N)O1 + [H], 88.2